# Bonds broken and formed (calculated, gas phase, 298.15 K, bond dissociation enthalpies in kcal/mol, ±0.5 kcal/mol)

ClCCC1CCC1 + hydrogen peroxide (OO) → hydroxycyclobutane (OC1CCC1) + OCCCl: ΔH -52.1 kcal/mol
  broken: C-C in ClCCC1CCC1 90.4, O-O in hydrogen peroxide (OO) 50.1
  formed: C-O in hydroxycyclobutane (OC1CCC1) 97.7, C-O in OCCCl 94.9